Reaction enthalpies from bond strengths, computed (isolated molecules, 298.15 K, bond dissociation enthalpies in kJ/mol, machine-learned potential, ±2 kJ/mol)

FC(F)c1nnsn1 + water (O) → Oc1nnsn1 + FCF: ΔH 17.5 kJ/mol
  broken: C-C in FC(F)c1nnsn1 444.0, O-H in water (O) 496.4
  formed: C-O in Oc1nnsn1 497.8, C-H in FCF 425.1